Conformers, computed (gas phase, atoms numbered as in the SMILES, hydrogens last, ±0.4 kJ/mol)

CC[C@@H](Cl)CCO

conformer: shape | ΔE (kJ/mol)
- 1: C1-C2-C3-Cl4 63°; C2-C3-C5-C6 173°; C3-C5-C6-O7 -61°; C5-C6-O7-H18 172° | 0.00
- 2: C1-C2-C3-Cl4 -66°; C2-C3-C5-C6 169°; C3-C5-C6-O7 -62°; C5-C6-O7-H18 173° | 2.40
- 3: C1-C2-C3-Cl4 172°; C2-C3-C5-C6 175°; C3-C5-C6-O7 -61°; C5-C6-O7-H18 173° | 2.97
- 4: C1-C2-C3-Cl4 173°; C2-C3-C5-C6 -175°; C3-C5-C6-O7 -52°; C5-C6-O7-H18 83° | 3.45
- 5: C1-C2-C3-Cl4 62°; C2-C3-C5-C6 176°; C3-C5-C6-O7 85°; C5-C6-O7-H18 -57° | 3.50

CC[C@@H](Cl)CCOc1ccccc1

- 1: C1-C2-C3-Cl4 63°; C2-C3-C5-C6 173°; C3-C5-C6-O7 -62°; C5-C6-O7-C8 -180°; C6-O7-C8-C9 0° | 0.00
- 2: C1-C2-C3-Cl4 -66°; C2-C3-C5-C6 169°; C3-C5-C6-O7 -62°; C5-C6-O7-C8 -179°; C6-O7-C8-C9 179° | 2.45
- 3: C1-C2-C3-Cl4 64°; C2-C3-C5-C6 178°; C3-C5-C6-O7 -172°; C5-C6-O7-C8 -179°; C6-O7-C8-C9 1° | 4.51
- 4: C1-C2-C3-Cl4 -67°; C2-C3-C5-C6 56°; C3-C5-C6-O7 56°; C5-C6-O7-C8 -179°; C6-O7-C8-C9 -2° | 5.08
- 5: C1-C2-C3-Cl4 175°; C2-C3-C5-C6 -58°; C3-C5-C6-O7 77°; C5-C6-O7-C8 -178°; C6-O7-C8-C9 -3° | 5.72

CC[C@@H](Cl)CCc1ccc(C(F)(F)F)cc1

- 1: C1-C2-C3-Cl4 62°; C2-C3-C5-C6 176°; C3-C5-C6-C7 -59°; C5-C6-C7-C8 103°; C9-C10-C11-F12 120° | 0.00
- 2: C1-C2-C3-Cl4 171°; C2-C3-C5-C6 177°; C3-C5-C6-C7 -59°; C5-C6-C7-C8 102°; C9-C10-C11-F12 91° | 2.49
- 3: C1-C2-C3-Cl4 -67°; C2-C3-C5-C6 173°; C3-C5-C6-C7 -59°; C5-C6-C7-C8 102°; C9-C10-C11-F12 92° | 2.78
- 4: C1-C2-C3-Cl4 64°; C2-C3-C5-C6 176°; C3-C5-C6-C7 -177°; C5-C6-C7-C8 91°; C9-C10-C11-F12 -88° | 3.95
- 5: C1-C2-C3-Cl4 -65°; C2-C3-C5-C6 171°; C3-C5-C6-C7 -177°; C5-C6-C7-C8 91°; C9-C10-C11-F12 88° | 6.32